Conformers (computed, gas phase, atoms numbered as in the SMILES, hydrogens last, machine-learned potential, ±0.1 kcal/mol)

O=C(O)C[C@H](Br)c1ccco1

conformer	shape	relative energy (kcal/mol)
1	O1-C2-O3-H12 1°; O1-C2-C4-C5 20°; C2-C4-C5-Br6 -169°; C4-C5-C7-C8 -136°	0.00
2	O1-C2-O3-H12 0°; O1-C2-C4-C5 -30°; C2-C4-C5-Br6 -69°; C4-C5-C7-C8 -136°	0.00
3	O1-C2-O3-H12 0°; O1-C2-C4-C5 -32°; C2-C4-C5-Br6 -68°; C4-C5-C7-C8 15°	0.38
4	O1-C2-O3-H12 -2°; O1-C2-C4-C5 137°; C2-C4-C5-Br6 -61°; C4-C5-C7-C8 -136°	0.71
5	O1-C2-O3-H12 1°; O1-C2-C4-C5 -133°; C2-C4-C5-Br6 -176°; C4-C5-C7-C8 -134°	0.79

O=C(O)CC[C@H](Br)[C@H]1CO1

conformer	shape	relative energy (kcal/mol)
1	O1-C2-O3-H11 -1°; O1-C2-C4-C5 5°; C2-C4-C5-C6 65°; C4-C5-C6-Br7 179°; C5-C6-C8-C9 -149°	0.00
2	O1-C2-O3-H11 0°; O1-C2-C4-C5 -2°; C2-C4-C5-C6 -65°; C4-C5-C6-Br7 -60°; C5-C6-C8-C9 -144°	0.15
3	O1-C2-O3-H11 1°; O1-C2-C4-C5 -17°; C2-C4-C5-C6 -82°; C4-C5-C6-Br7 -178°; C5-C6-C8-C9 -149°	0.48
4	O1-C2-O3-H11 -1°; O1-C2-C4-C5 -8°; C2-C4-C5-C6 179°; C4-C5-C6-Br7 -66°; C5-C6-C8-C9 -147°	0.69
5	O1-C2-O3-H11 1°; O1-C2-C4-C5 5°; C2-C4-C5-C6 179°; C4-C5-C6-Br7 -176°; C5-C6-C8-C9 -152°	1.13

O=C(O)CC[C@H](Br)[C@@H]1CO1

conformer	shape	relative energy (kcal/mol)
1	O1-C2-O3-H11 0°; O1-C2-C4-C5 -5°; C2-C4-C5-C6 180°; C4-C5-C6-Br7 -69°; C5-C6-C8-C9 22°	0.00
2	O1-C2-O3-H11 1°; O1-C2-C4-C5 10°; C2-C4-C5-C6 64°; C4-C5-C6-Br7 180°; C5-C6-C8-C9 -98°	0.49
3	O1-C2-O3-H11 -2°; O1-C2-C4-C5 -26°; C2-C4-C5-C6 -81°; C4-C5-C6-Br7 -176°; C5-C6-C8-C9 -97°	0.56
4	O1-C2-O3-H11 0°; O1-C2-C4-C5 0°; C2-C4-C5-C6 70°; C4-C5-C6-Br7 -164°; C5-C6-C8-C9 43°	0.67
5	O1-C2-O3-H11 1°; O1-C2-C4-C5 -102°; C2-C4-C5-C6 63°; C4-C5-C6-Br7 -175°; C5-C6-C8-C9 -97°	0.71

O=C(O)CC[C@H](Br)c1ccncc1

conformer	shape	relative energy (kcal/mol)
1	O1-C2-O3-H14 0°; O1-C2-C4-C5 -2°; C2-C4-C5-C6 -67°; C4-C5-C6-Br7 -63°; C5-C6-C8-C9 64°	0.00
2	O1-C2-O3-H14 0°; O1-C2-C4-C5 2°; C2-C4-C5-C6 64°; C4-C5-C6-Br7 178°; C5-C6-C8-C9 60°	0.34
3	O1-C2-O3-H14 0°; O1-C2-C4-C5 -1°; C2-C4-C5-C6 180°; C4-C5-C6-Br7 -64°; C5-C6-C8-C9 -124°	1.27
4	O1-C2-O3-H14 1°; O1-C2-C4-C5 5°; C2-C4-C5-C6 -179°; C4-C5-C6-Br7 -177°; C5-C6-C8-C9 53°	1.45
5	O1-C2-O3-H14 0°; O1-C2-C4-C5 -41°; C2-C4-C5-C6 -86°; C4-C5-C6-Br7 -178°; C5-C6-C8-C9 -120°	1.83

O=CC[C@H](Br)B(O)O

conformer	shape	relative energy (kcal/mol)
1	O1-C2-C3-C4 -6°; C2-C3-C4-Br5 -164°; C3-C4-B6-O7 114°; C4-B6-O7-H13 2°; C4-B6-O8-H14 1°; hydrogen bond O8-H···O1 1.91 Å	0.00
2	O1-C2-C3-C4 -6°; C2-C3-C4-Br5 177°; C3-C4-B6-O7 -150°; C4-B6-O7-H13 -178°; C4-B6-O8-H14 179°	2.71
3	O1-C2-C3-C4 -15°; C2-C3-C4-Br5 -72°; C3-C4-B6-O7 -156°; C4-B6-O7-H13 -176°; C4-B6-O8-H14 177°	4.92
4	O1-C2-C3-C4 149°; C2-C3-C4-Br5 -61°; C3-C4-B6-O7 -153°; C4-B6-O7-H13 -177°; C4-B6-O8-H14 177°	5.27
5	O1-C2-C3-C4 -119°; C2-C3-C4-Br5 -170°; C3-C4-B6-O7 -146°; C4-B6-O7-H13 -177°; C4-B6-O8-H14 179°	6.26